# Conformers (calculated, gas phase, atoms numbered as in the SMILES, hydrogens last, ±0.1 kcal/mol)

## CN(C)[C@@H]1[C@@H]2SCC[C@@H]2[C@H]2CN[C@H](C(F)(F)F)C[C@]21C(=O)O

conformer: shape, energy above the lowest (kcal/mol)
- 1: C1-N2-C4-C5 -155°; N12-C13-C14-F15 -62°; C18-C19-C20-O21 -86°; C19-C20-O22-H43 21°; hydrogen bond O22-H···N2 1.70 Å, 0.00
- 2: C1-N2-C4-C5 -149°; N12-C13-C14-F15 -179°; C18-C19-C20-O21 -92°; C19-C20-O22-H43 21°; C9 on C10 equatorial; C14 on C13 equatorial; C20 on C19 equatorial; C4 on C19 axial; hydrogen bond O22-H···N2 1.76 Å, 2.51
- 3: C1-N2-C4-C5 37°; N12-C13-C14-F15 177°; C18-C19-C20-O21 -111°; C19-C20-O22-H43 -176°, 6.12
- 4: C1-N2-C4-C5 -160°; N12-C13-C14-F15 -66°; C18-C19-C20-O21 -142°; C19-C20-O22-H43 179°, 7.08
- 5: C1-N2-C4-C5 -177°; N12-C13-C14-F15 -179°; C18-C19-C20-O21 -103°; C19-C20-O22-H43 -177°; C9 on C10 equatorial; C14 on C13 equatorial; C20 on C19 equatorial; C4 on C19 axial, 8.16

## CN(C)[C@@H]1[C@@H]2SCC[C@H]2[C@@H]2CN[C@H](C(F)(F)F)C[C@]21C(=O)O

- 1: C1-N2-C4-C5 -63°; N12-C13-C14-F15 -176°; C18-C19-C20-O21 -44°; C19-C20-O22-H43 -17°; hydrogen bond N12-H···O21 2.14 Å; hydrogen bond O22-H···N2 1.71 Å, 0.00
- 2: C1-N2-C4-C5 -159°; N12-C13-C14-F15 179°; C18-C19-C20-O21 -146°; C19-C20-O22-H43 180°, 3.33
- 3: C1-N2-C4-C5 -45°; N12-C13-C14-F15 60°; C18-C19-C20-O21 30°; C19-C20-O22-H43 -177°, 4.92
- 4: C1-N2-C4-C5 -161°; N12-C13-C14-F15 63°; C18-C19-C20-O21 -149°; C19-C20-O22-H43 177°, 5.18

## CC(C)(C)[C@@H]1CCC[C@@H]([C@@](O)(Cl)c2nnn[nH]2)C1

- 1: C1-C2-C5-C6 -74°; C8-C9-C10-O11 68°; C9-C10-O11-H36 -147°; C9-C10-C13-N14 122°; C2 on C5 axial; C10 on C9 equatorial; hydrogen bond O11-H···N14 2.19 Å, 0.00
- 2: C1-C2-C5-C6 53°; C8-C9-C10-O11 63°; C9-C10-O11-H36 -148°; C9-C10-C13-N14 126°; hydrogen bond O11-H···N14 2.18 Å, 0.33
- 3: C1-C2-C5-C6 -166°; C8-C9-C10-O11 66°; C9-C10-O11-H36 58°; C9-C10-C13-N14 -40°, 0.51
- 4: C1-C2-C5-C6 -68°; C8-C9-C10-O11 -180°; C9-C10-O11-H36 -149°; C9-C10-C13-N14 117°; hydrogen bond O11-H···N14 2.20 Å, 0.70
- 5: C1-C2-C5-C6 170°; C8-C9-C10-O11 -173°; C9-C10-O11-H36 60°; C9-C10-C13-N14 -42°; C2 on C5 axial; C10 on C9 equatorial, 1.71

## CC(C)(C)[C@@H]1CCC[C@H]([C@@](O)(Cl)c2nnn[nH]2)C1

- 1: C1-C2-C5-C6 -58°; C8-C9-C10-O11 -55°; C9-C10-O11-H36 -147°; C9-C10-C13-N14 122°; C2 on C5 equatorial; C10 on C9 equatorial; hydrogen bond O11-H···N14 2.19 Å, 0.00
- 2: C1-C2-C5-C6 -65°; C8-C9-C10-O11 -56°; C9-C10-O11-H36 -148°; C9-C10-C13-N14 123°; C2 on C5 equatorial; C10 on C9 equatorial; hydrogen bond O11-H···N14 2.19 Å, 0.05
- 3: C1-C2-C5-C6 -172°; C8-C9-C10-O11 60°; C9-C10-O11-H36 -146°; C9-C10-C13-N14 114°; C2 on C5 equatorial; C10 on C9 equatorial; hydrogen bond O11-H···N14 2.20 Å, 0.73
- 4: C1-C2-C5-C6 -55°; C8-C9-C10-O11 60°; C9-C10-O11-H36 59°; C9-C10-C13-N14 -45°; C2 on C5 equatorial; C10 on C9 equatorial, 1.44